A relaxed molecule: calculated positions (Å); atoms in the order of the SMILES, hydrogens last

## C=C(C)/C=C\[C@@H]1C[C@@H]1C#N

Double bonds: C1=C2, C4=C5
Triple bond: C9#N10

Positions:
C1 -1.338 -1.803 -0.501
C2 -1.130 -0.781 -1.340
C3 -1.148 -0.959 -2.830
C4 -0.918 0.598 -0.869
C5 -0.126 0.996 0.136
C6 0.726 0.115 0.955
C7 0.710 0.235 2.452
C8 1.926 0.698 1.689
C9 2.185 2.109 1.597
N10 2.371 3.248 1.515
H11 -1.503 -2.804 -0.875
H12 -1.380 -1.653 0.568
H13 -1.336 -1.996 -3.102
H14 -1.929 -0.340 -3.276
H15 -0.202 -0.646 -3.271
H16 -1.438 1.370 -1.427
H17 -0.077 2.055 0.363
H18 0.889 -0.877 0.562
H19 0.087 1.007 2.877
H20 0.814 -0.662 3.041
H21 2.812 0.085 1.735